**Bonds broken and formed, calculated (gas phase, 298.15 K, bond dissociation enthalpies in kcal/mol, ±0.6 kcal/mol)**

COc1ncc[nH]1 + S (hydrogen sulfide) -> CS (methanethiol) + Oc1ncc[nH]1; broken C-O in COc1ncc[nH]1 55.9, S-H in S (hydrogen sulfide) 90.9; formed C-S in CS (methanethiol) 74.4, O-H in Oc1ncc[nH]1 78.2; ΔH 146.8 - 152.6 = -5.8 kcal/mol

CS(=O)(=O)c1c[nH]c(C(F)(F)F)n1 + CCl (chloromethane) -> C (methane) + CS(=O)(=O)c1nc(C(F)(F)F)[nH]c1Cl; broken H-C in CS(=O)(=O)c1c[nH]c(C(F)(F)F)n1 123.5, C-Cl in CCl (chloromethane) 83.6; formed H-C in C (methane) 104.7, C-Cl in CS(=O)(=O)c1nc(C(F)(F)F)[nH]c1Cl 100.8; ΔH 207.1 - 205.5 = 1.6 kcal/mol

CS(=O)(=O)c1c[nH]c(Cc2ccccc2)n1 + S (hydrogen sulfide) -> CS(=O)(=O)c1c[nH]c(S)n1 + Cc1ccccc1 (toluene); broken C-C in CS(=O)(=O)c1c[nH]c(Cc2ccccc2)n1 99.7, S-H in S (hydrogen sulfide) 90.9; formed C-S in CS(=O)(=O)c1c[nH]c(S)n1 92.2, C-H in Cc1ccccc1 (toluene) 89.5; ΔH 190.6 - 181.7 = 8.9 kcal/mol